## Calculated enthalpies of homolysis (isolated molecules, 298.15 K, some bonds left out, ±2 kJ/mol)

### CCc1cccc(C(=O)NC)c1

bond: radicals formed; enthalpy of homolysis (kJ/mol)
- C-H: CCc1[c]ccc(C(=O)NC)c1 + [H]; 472
- C-H: CCc1c[c]cc(C(=O)NC)c1 + [H]; 471
- C-H: CCc1cc[c]c(C(=O)NC)c1 + [H]; 464
- C-H: CCc1[c]c(C(=O)NC)ccc1 + [H]; 463
- N-H: CCc1cccc(C(=O)[N]C)c1 + [H]; 443
- C-C: [CH2]C + CNC(=O)c1c[c]ccc1; 429
- C-H: [CH2]Cc1cccc(C(=O)NC)c1 + [H]; 426
- C-C: CCc1c[c]ccc1 + CN[C]=O; 423
- C-N: CCc1cccc([C]=O)c1 + C[NH]; 401
- C-H: [CH2]NC(=O)c1cccc(CC)c1 + [H]; 390
- C-N: CCc1cccc(C([NH])=O)c1 + [CH3]; 390
- C-H: C[CH]c1cccc(C(=O)NC)c1 + [H]; 367
- C-C: [CH3] + [CH2]c1cccc(C(=O)NC)c1; 326

### CC(=O)NCOC(=O)CCc1ccccc1

- C-H: CC(=O)NCOC(=O)CCc1[c]cccc1 + [H]; 476
- C-H: CC(=O)NCOC(=O)CCc1c[c]ccc1 + [H]; 472
- C-H: CC(=O)NCOC(=O)CCc1cc[c]cc1 + [H]; 472
- N-H: CC(=O)[N]COC(=O)CCc1ccccc1 + [H]; 469
- C-C: [CH2]CC(=O)OCNC(C)=O + [c]1ccccc1; 440
- C-O: CC(=O)NC[O] + O=[C]CCc1ccccc1; 432
- C-N: CC([NH])=O + [CH2]OC(=O)CCc1ccccc1; 424
- C-H: CC(=O)N[CH]OC(=O)CCc1ccccc1 + [H]; 418
- C-N: C[C]=O + [NH]COC(=O)CCc1ccccc1; 416
- C-H: [CH2]C(=O)NCOC(=O)CCc1ccccc1 + [H]; 413
- C-C: CC(=O)NCO[C]=O + [CH2]Cc1ccccc1; 407
- C-H: CC(=O)NCOC(=O)[CH]Cc1ccccc1 + [H]; 406
- C-C: [CH3] + O=[C]NCOC(=O)CCc1ccccc1; 378
- C-H: CC(=O)NCOC(=O)C[CH]c1ccccc1 + [H]; 375
- C-O: [CH2]NC(C)=O + [O]C(=O)CCc1ccccc1; 373
- C-C: [CH2]C(=O)OCNC(C)=O + [CH2]c1ccccc1; 320

### COC(=O)c1cc(C(=O)O)nnc1C#C[Si](C)(CCl)CC=O

- C-Si: [C]#Cc1nnc(C(=O)O)cc1C(=O)OC + C[Si](CCl)CC=O; 573
- C-C: COC(=O)c1[c]nnc(C(=O)O)c1 + [C]#C[Si](C)(CCl)CC=O; 564
- C-H: COC(=O)c1[c]c(C(=O)O)nnc1C#C[Si](C)(CCl)CC=O + [H]; 484
- O-H: COC(=O)c1cc(C([O])=O)nnc1C#C[Si](C)(CCl)CC=O + [H]; 475
- C-O: COC(=O)c1cc([C]=O)nnc1C#C[Si](C)(CCl)CC=O + [OH]; 473
- C-C: CO[C]=O + C[Si](C#Cc1[c]cc(C(=O)O)nn1)(CCl)CC=O; 441
- C-C: COC(=O)c1c[c]nnc1C#C[Si](C)(CCl)CC=O + O=[C]O; 431
- C-H: [CH2][Si](C#Cc1nnc(C(=O)O)cc1C(=O)OC)(CCl)CC=O + [H]; 427
- C-H: [CH2]OC(=O)c1cc(C(=O)O)nnc1C#C[Si](C)(CCl)CC=O + [H]; 422
- C-O: C[O] + C[Si](C#Cc1nnc(C(=O)O)cc1[C]=O)(CCl)CC=O; 416
- C-H: COC(=O)c1cc(C(=O)O)nnc1C#C[Si](C)([CH]C=O)CCl + [H]; 399
- C-H: COC(=O)c1cc(C(=O)O)nnc1C#C[Si](C)([CH]Cl)CC=O + [H]; 398
- C-Si: COC(=O)c1cc(C(=O)O)nnc1C#C[Si](CCl)CC=O + [CH3]; 394
- C-O: [CH3] + C[Si](C#Cc1nnc(C(=O)O)cc1C([O])=O)(CCl)CC=O; 380
- C-H: COC(=O)c1cc(C(=O)O)nnc1C#C[Si](C)(CCl)C[C]=O + [H]; 376
- C-Si: COC(=O)c1cc(C(=O)O)nnc1C#C[Si](C)CC=O + [CH2]Cl; 368
- C-Si: COC(=O)c1cc(C(=O)O)nnc1C#C[Si](C)CCl + [CH2]C=O; 366
- C-C: [CH2][Si](C)(C#Cc1nnc(C(=O)O)cc1C(=O)OC)CCl + [CH]=O; 359
- C-Cl: [CH2][Si](C)(C#Cc1nnc(C(=O)O)cc1C(=O)OC)CC=O + [Cl]; 342

### O=CCN=CC(=O)O

- C-O: O=[C]C=NCC=O + [OH]; 465
- C-H: O=CCN=[C]C(=O)O + [H]; 420
- C-H: O=[C]CN=CC(=O)O + [H]; 376
- C-C: [CH]=NCC=O + O=[C]O; 376
- C-H: O=C[CH]N=CC(=O)O + [H]; 336
- C-N: [CH2]C=O + [N]=CC(=O)O; 290
- C-C: [CH]=O + [CH2]N=CC(=O)O; 279

### C=CCC(=C)COC=CS

- C-H: [CH]=C(CC=C)COC=CS + [H]; 469
- C-H: [CH]=CCC(=C)COC=CS + [H]; 466
- C-H: C=CCC(=C)CO[C]=CS + [H]; 455
- C-H: C=[C]CC(=C)COC=CS + [H]; 453
- C-H: C=CCC(=C)COC=[C]S + [H]; 441
- C-O: C=CCC(=C)C[O] + [CH]=CS; 423
- C-C: C=[C]CC=C + [CH2]OC=CS; 409
- C-S: [CH]=COCC(=C)CC=C + [SH]; 370
- C-C: [CH]=C + [CH2]C(=C)COC=CS; 369
- C-C: [CH2]C=C + C=[C]COC=CS; 360
- C-H: C=CCC(=C)[CH]OC=CS + [H]; 351
- C-H: C=C[CH]C(=C)COC=CS + [H]; 333
- S-H: C=CCC(=C)COC=C[S] + [H]; 322
- C-O: [CH2]C(=C)CC=C + [O]C=CS; 172

### OCCC1=NCCO1

- C-C: [CH2]CO + [C]1=NCCO1; 470
- O-H: [O]CCC1=NCCO1 + [H]; 456
- C-O: [OH] + [CH2]CC1=NCCO1; 409
- C-H: OCCC1=NC[CH]O1 + [H]; 400
- C-H: O[CH]CC1=NCCO1 + [H]; 396
- C-H: OC[CH]C1=NCCO1 + [H]; 392
- C-H: OCCC1=N[CH]CO1 + [H]; 370
- C-C: [CH2]O + [CH2]C1=NCCO1; 345